**Proton affinities of CC(=O)Oc1cc(S(C)(=O)=O)[nH]n1, calculated (isolated molecules, 298.15 K, ±0.02 eV)**

{"ion_formed": "CC(=O)Oc1cc(S(C)(=O)=O)[nH][nH+]1", "atom": "N", "proton_affinity_ev": 9.148}
{"ion_formed": "CC(=[OH+])Oc1cc(S(C)(=O)=O)[nH]n1", "atom": "O", "proton_affinity_ev": 8.773}
{"ion_formed": "CC(=O)Oc1cc(S(C)(=O)=[OH+])[nH]n1", "atom": "O", "proton_affinity_ev": 8.238}